# Calculated isomers (isolated molecules, 298.15 K, ±0.013 eV)

## C16H29NO2S

isomer	ΔH relative to the lowest isomer listed (eV)
O=S(=O)(C1CCCCC1)[C@H]1CCCC[C@@H]2CCCN[C@@H]21	0.000
O=S(=O)(C1CCCCC1)[C@H]1CCCC[C@H]2CCCN[C@@H]21	0.032
O=S(=O)(C1CCCCC1)[C@H]1CCCC[C@H]2CCCN[C@H]21	0.163

## C14H18N4O3S

isomer	ΔH relative to the lowest isomer listed (eV)
Cc1nncn1C(=O)N[C@H]1CC[C@@H](CO)[C@H]1Oc1cccs1	0.000
Cc1nncn1C(=O)N[C@H]1CC[C@H](CO)[C@H]1Oc1cccs1	0.026
Cc1nncn1C(=O)N[C@H]1CC[C@@H](CO)[C@@H]1Oc1cccs1	0.064
Cc1nncn1C(=O)N[C@H]1CC[C@H](CO)[C@@H]1Oc1cccs1	0.125

## C8H10ClF3N2O2S2

isomer	ΔH relative to the lowest isomer listed (eV)
C#CCO[C@]1(NO)S[C@](SC)(C(F)(F)F)N[C@H]1Cl	0.000
C#CCO[C@]1(NO)S[C@@](SC)(C(F)(F)F)N[C@@H]1Cl	0.004
C#CCO[C@]1(NO)S[C@@](SC)(C(F)(F)F)N[C@H]1Cl	0.012
C#CCO[C@]1(NO)S[C@](SC)(C(F)(F)F)N[C@@H]1Cl	0.046